## Reaction energies, computed (gas phase, 298.15 K, ±0.7 kcal/mol)

reaction                                                                                                 type                                              heat of reaction (kcal/mol)  ΔG (kcal/mol)
O=C(Nc1ccncc1O)c1nnno1 + nitric acid (O[N+](=O)[O-]) = O=C(Nc1ccnc([N+](=O)[O-])c1O)c1nnno1 + water (O)  nitration of the aromatic ring with nitric acid   -32.4                        -30.2
O=C(Nc1ccncc1O)c1nnno1 + chlorine (ClCl) = O=C(Nc1c(O)cncc1Cl)c1nnno1 + hydrogen chloride (Cl)           chlorination of the aromatic ring                 -27.3                        -26.1
O=C(Nc1ccncc1O)c1nnno1 + nitric acid (O[N+](=O)[O-]) = O=C(Nc1cc([N+](=O)[O-])ncc1O)c1nnno1 + water (O)  nitration of the aromatic ring with nitric acid   -27.4                        -25.9
O=C(Nc1ccncc1O)c1nnno1 + water (O) = Nc1ccncc1O + O=C(O)c1nnno1                                          hydrolysis of the C(=O)-N bond                    7.2                          5.4
O=C(Nc1ccncc1O)c1nnno1 + chlorine (ClCl) = O=C(Nc1cc(Cl)ncc1O)c1nnno1 + hydrogen chloride (Cl)           chlorination of the aromatic ring                 -29.5                        -28.9
O=C(Nc1ccncc1O)c1nnno1 + methane (C) = Cc1nnno1 + O=CNc1ccncc1O                                          exchange of groups with methane                   -0.8                         -2.8
c1cc(C2CC2)ncn1 + hydrogen ([H][H]) = CCCc1ccncn1                                                        opening of the three-membered ring with hydrogen  -33.8                        -26.2
c1cc(C2CC2)ncn1 + hydrogen ([H][H]) = CC(C)c1ccncn1                                                      opening of the three-membered ring with hydrogen  -35.2                        -27.4
c1cc(C2CC2)ncn1 + chlorine (ClCl) = Clc1cc(C2CC2)ncn1 + hydrogen chloride (Cl)                           chlorination of the aromatic ring                 -31.0                        -30.5
c1cc(C2CC2)ncn1 + chlorine (ClCl) = ClC1(c2ccncn2)CC1 + hydrogen chloride (Cl)                           chlorination of a saturated carbon                -27.8                        -26.9
c1cc(C2CC2)ncn1 + chlorine (ClCl) = Clc1cncnc1C1CC1 + hydrogen chloride (Cl)                             chlorination of the aromatic ring                 -27.6                        -27.2
c1cc(C2CC2)ncn1 + nitric acid (O[N+](=O)[O-]) = O=[N+]([O-])c1cc(C2CC2)ncn1 + water (O)                  nitration of the aromatic ring with nitric acid   -27.3                        -25.9
c1cc(C2CC2)ncn1 + nitric acid (O[N+](=O)[O-]) = O=[N+]([O-])c1cncnc1C1CC1 + water (O)                    nitration of the aromatic ring with nitric acid   -24.2                        -22.8
c1cc(C2CC2)ncn1 + chlorine (ClCl) = ClC1CC1c1ccncn1 + hydrogen chloride (Cl)                             chlorination of a saturated carbon                -27.8                        -27.4
C=CCC(C=C)SC=CC1CCC1 + chlorine (ClCl) = C=CCC(C=C)SC=CC1(Cl)CCC1 + hydrogen chloride (Cl)               chlorination of a saturated carbon                -31.5                        -30.7
C=CCC(C=C)SC=CC1CCC1 + chlorine (ClCl) = C=CC(Cl)C(C=C)SC=CC1CCC1 + hydrogen chloride (Cl)               chlorination of a saturated carbon                -27.5                        -26.6
C=CCC(C=C)SC=CC1CCC1 + methane (C) = 1-butene (C=CCC) + C=CCSC=CC1CCC1                                   exchange of groups with methane                   4.7                          2.2
C=CCC(C=C)SC=CC1CCC1 + water (O) = C=CC(CC(C)O)SC=CC1CCC1                                                addition of water to the C=C bond                 -12.6                        -0.9
C=CCC(C=C)SC=CC1CCC1 + hydrogen bromide (Br) = C=CC(CC(C)Br)SC=CC1CCC1                                   addition of hydrogen bromide to the C=C bond      -19.7                        -8.1
C=CCC(C=C)SC=CC1CCC1 + hydrogen chloride (Cl) = C=CCC(C=C)SC(Cl)CC1CCC1                                  addition of hydrogen chloride to the C=C bond     -13.6                        -2.5
C=CCC(C=C)SC=CC1CCC1 + bromine (BrBr) = C=CCC(SC=CC1CCC1)C(Br)CBr                                        addition of bromine to the C=C bond               -27.4                        -15.3
C=CCC(C=C)SC=CC1CCC1 + water (O) = C=CC(CCCO)SC=CC1CCC1                                                  addition of water to the C=C bond                 -7.6                         4.2
CC(=O)OC1CCC(O)C1 + methane (C) = ethane (CC) + O=COC1CCC(O)C1                                           exchange of groups with methane                   9.8                          9.6
CC(=O)OC1CCC(O)C1 = CC(=O)OC1CC=CC1 + water (O)                                                          loss of water                                     9.2                          -2.2
CC(=O)OC1CCC(O)C1 + chlorine (ClCl) = CC(=O)OC1CCC(O)(Cl)C1 + hydrogen chloride (Cl)                     chlorination of a saturated carbon                -34.6                        -33.6
CC(=O)OC1CCC(O)C1 + chlorine (ClCl) = CC(=O)OC1CC(O)C(Cl)C1 + hydrogen chloride (Cl)                     chlorination of a saturated carbon                -31.5                        -30.7
CC(=O)OC1CCC(O)C1 = CC(=O)OC1CCC(=O)C1 + hydrogen ([H][H])                                               loss of hydrogen from the alcohol                 12.4                         3.6
CC(=O)OC1CCC(O)C1 = CC(=O)OC1C=CCC1 + water (O)                                                          loss of water                                     9.3                          -2.1
CC(=O)OC1CCC(O)C1 + water (O) = acetic acid (CC(=O)O) + OC1CCC(O)C1                                      hydrolysis of the C(=O)-O bond                    2.9                          1.8